Isomers (calculated, isolated molecules, 298.15 K):

C16H28F2O3Si (±0.3 kcal/mol):

isomer: relative enthalpy (kcal/mol)
C[Si](C)(C)CO[C@H]1CC[C@H]2CC[C@@H](C(=O)O)C[C@H]2[C@H]1C(F)F: 0.0
C[Si](C)(C)CO[C@H]1CC[C@H]2CC[C@H](C(=O)O)C[C@@H]2[C@@H]1C(F)F: 1.3
C[Si](C)(C)CO[C@H]1CC[C@H]2CC[C@H](C(=O)O)C[C@H]2[C@@H]1C(F)F: 1.7
C[Si](C)(C)CO[C@H]1CC[C@H]2CC[C@@H](C(=O)O)C[C@H]2[C@@H]1C(F)F: 1.8

C15H17N3OS2 (±0.9 kcal/mol):

N#C[C@H]1SCS[C@H]2[C@H]1CCC[C@@H]2NC(=O)c1ccncc1: 0.0
CSC1(N(CC(=O)c2ccccc2)c2csnn2)CCC1: 53.6

C10H7ClS (±0.5 kcal/mol):

C#CC(=S)Cc1ccc(Cl)cc1: 51.5
Clc1ccc(-c2cccs2)cc1: 0.0
Clc1cscc1-c1ccccc1: 2.4
C#CCC(=S)c1ccc(Cl)cc1: 50.1

C13H14O (±0.2 kcal/mol):

O=C[C@H](/C=C/C1CC1)c1ccccc1: 0.0
O=C[C@H](/C=C\C1CC1)c1ccccc1: 1.1

C5H8ClN (±0.17 kcal/mol):

C=C[C@H]1N[C@@H]1CCl: 0.3
C=C[C@H]1N[C@H]1CCl: 0.0

C7H13NS (±0.19 kcal/mol):

C1CS[C@H]2CNC[C@@H]2C1: 0.0
C1CS[C@H]2CNC[C@H]2C1: 1.1